Conformers of CCc1cocc1C(C)(C)C, calculated (isolated molecules, atoms numbered as in the SMILES, hydrogens last, machine-learned potential, ±0.004 eV):

{"conformer": "1", "shape": "C1-C2-C3-C4 -9°; C6-C7-C8-C9 -126°", "delta_e_ev": 0.000}
{"conformer": "2", "shape": "C1-C2-C3-C4 -80°; C6-C7-C8-C9 6°", "delta_e_ev": 0.024}
{"conformer": "3", "shape": "C1-C2-C3-C4 -109°; C6-C7-C8-C9 -25°", "delta_e_ev": 0.071}